**Geometry and vibrations (computed, isolated molecules, Å, at the energy minimum)**

O=C(O)CCOC[SiH3], C4H10O3Si:

18
C4H10O3Si
O -0.9248 2.5724 -2.0287
C -0.9722 1.4283 -2.3990
O -1.3916 1.0812 -3.6324
C -0.5873 0.2292 -1.5852
C -0.1220 0.6169 -0.2013
O 0.2157 -0.5746 0.4775
C 0.6713 -0.3210 1.7969
Si 1.0883 -1.9689 2.6011
H -1.6148 1.9052 -4.0831
H -1.4442 -0.4421 -1.5278
H 0.1960 -0.3135 -2.1147
H -0.9117 1.1512 0.3360
H 0.7450 1.2825 -0.2581
H -0.1002 0.2031 2.3759
H 1.5531 0.3324 1.7803
H 2.1470 -2.6509 1.8355
H -0.1125 -2.8220 2.6525
H 1.5649 -1.7094 3.9748

Frequencies (harmonic, cm-1): 37, 51, 82, 100, 131, 166, 170, 310, 350, 500, 525, 528, 606, 643, 656, 780, 814, 880, 902, 940, 960, 967, 1025, 1100, 1107, 1151, 1181, 1223, 1247, 1294, 1312, 1319, 1397, 1452, 1474, 1490, 1529, 1815, 2251, 2266, 2270, 2974, 3009, 3013, 3048, 3069, 3115, 3774
Zero-point energy: 364.9 kJ/mol
Entropy at 298.15 K (vibrations below 60 cm^-1 counted as 60): 424.4 J/(mol K)
Rotational constants (GHz): 6.977, 0.505, 0.478

CCC[C@H](C=O)C(F)(F)F, C6H9F3O:

19
C6H9F3O
C -1.3513 -2.3892 0.2227
C -0.7665 -1.1961 -0.5173
C -0.1943 -0.1631 0.4451
C 0.3984 1.0380 -0.2797
C 1.7420 0.7399 -0.9316
O 2.2859 -0.3319 -0.8626
C 0.5560 2.2385 0.6296
F 1.0600 3.2907 -0.0324
F -0.6124 2.6250 1.1477
F 1.3808 1.9813 1.6496
H -2.1580 -2.0792 0.8876
H -1.7520 -3.1269 -0.4702
H -0.5888 -2.8782 0.8287
H 0.0170 -1.5320 -1.1967
H -1.5415 -0.7248 -1.1278
H 0.5813 -0.6220 1.0590
H -0.9833 0.1806 1.1155
H -0.2707 1.3762 -1.0781
H 2.1974 1.5733 -1.4892

Frequencies (harmonic, cm-1): 56, 72, 78, 106, 142, 219, 246, 268, 290, 320, 377, 442, 536, 578, 654, 694, 757, 825, 869, 912, 945, 991, 1068, 1092, 1127, 1153, 1177, 1217, 1269, 1299, 1313, 1337, 1364, 1371, 1409, 1421, 1434, 1491, 1503, 1509, 1516, 1785, 2973, 3030, 3037, 3039, 3056, 3083, 3105, 3116, 3121
Zero-point energy: 387.5 kJ/mol
Entropy at 298.15 K (vibrations below 60 cm^-1 counted as 60): 430.7 J/(mol K)
Rotational constants (GHz): 1.910, 0.849, 0.684

CP(C)c1ccccc1OCc1ccccc1OC(F)(F)F, C16H16F3O2P:

38
C16H16F3O2P
C -4.2877 0.8148 2.0749
P -3.1156 -0.0832 0.9849
C -3.9579 0.2179 -0.6227
C -1.7438 1.1216 0.8758
C -1.6259 2.2467 1.6898
C -0.4967 3.0617 1.6456
C 0.5389 2.7485 0.7799
C 0.4534 1.6310 -0.0481
C -0.6841 0.8347 -0.0012
O -0.8742 -0.2714 -0.7854
C 0.2215 -0.7545 -1.5364
C 1.2576 -1.4311 -0.6727
C 0.9876 -1.7918 0.6451
C 1.9445 -2.4496 1.4090
C 3.1813 -2.7700 0.8617
C 3.4654 -2.4319 -0.4562
C 2.5035 -1.7605 -1.1918
O 2.7357 -1.4691 -2.5481
C 3.5669 -0.4444 -2.8105
F 3.5721 -0.2530 -4.1160
F 4.8183 -0.6749 -2.4144
F 3.1777 0.6902 -2.2182
H -5.2152 0.2426 2.0941
H -3.9072 0.8605 3.0942
H -4.5056 1.8237 1.7224
H -4.1848 1.2750 -0.7629
H -4.8856 -0.3540 -0.6429
H -3.3206 -0.1258 -1.4336
H -2.4213 2.4925 2.3787
H -0.4299 3.9269 2.2893
H 1.4260 3.3647 0.7427
H 1.2770 1.3928 -0.7034
H -0.2089 -1.4772 -2.2284
H 0.6654 0.0431 -2.1321
H 0.0202 -1.5541 1.0657
H 1.7192 -2.7176 2.4311
H 3.9220 -3.2898 1.4517
H 4.4106 -2.6848 -0.9115

Frequencies (harmonic, cm-1): 12, 30, 33, 40, 65, 66, 98, 108, 127, 150, 176, 188, 216, 244, 250, 272, 276, 287, 315, 336, 358, 390, 411, 453, 467, 487, 500, 540, 551, 552, 573, 635, 637, 643, 671, 684, 700, 728, 737, 740, 764, 777, 801, 810, 831, 841, 864, 884, 887, 922, 938, 953, 968, 971, 991, 1007, 1044, 1061, 1067, 1072, 1103, 1131, 1160, 1176, 1182, 1195, 1206, 1248, 1252, 1265, 1294, 1304, 1305, 1310, 1312, 1320, 1327, 1339, 1406, 1466, 1472, 1477, 1478, 1486, 1490, 1507, 1512, 1530, 1622, 1633, 1637, 1659, 3027, 3032, 3062, 3106, 3114, 3116, 3127, 3147, 3185, 3189, 3197, 3199, 3208, 3210, 3223, 3224
Zero-point energy: 761.9 kJ/mol
Entropy at 298.15 K (vibrations below 60 cm^-1 counted as 60): 622.8 J/(mol K)
Rotational constants (GHz): 0.473, 0.143, 0.135

C[Si](C)(C)/C=C(/O)C[SiH3], C6H16OSi2:

25
C6H16OSi2
C 0.1201 -2.3786 -0.6166
Si 0.3717 -0.5972 -1.1328
C 0.4541 -0.5153 -2.9973
C 1.9905 0.0217 -0.4269
C -1.0639 0.4642 -0.6227
C -1.4830 0.7259 0.6254
O -2.5665 1.5122 0.9095
C -0.8507 0.2661 1.8944
Si 0.0040 1.6651 2.8224
H 0.0406 -2.4894 0.4654
H 0.9554 -2.9961 -0.9519
H -0.7936 -2.7793 -1.0571
H -0.4743 -0.8742 -3.4443
H 0.6161 0.5079 -3.3395
H 1.2690 -1.1289 -3.3836
H 2.1664 1.0596 -0.7114
H 2.0181 -0.0309 0.6620
H 2.8205 -0.5775 -0.8060
H -1.6432 0.9239 -1.4233
H -2.9445 1.8161 0.0800
H -1.6177 -0.1575 2.5467
H -0.1175 -0.5134 1.6942
H -0.9673 2.6733 3.2797
H 0.6987 1.0981 3.9964
H 0.9969 2.3043 1.9374

Frequencies (harmonic, cm-1): 34, 60, 82, 101, 126, 146, 160, 165, 170, 196, 201, 215, 249, 304, 405, 447, 464, 528, 552, 584, 634, 675, 697, 701, 739, 764, 783, 798, 803, 860, 861, 863, 874, 935, 942, 964, 970, 1119, 1193, 1201, 1229, 1288, 1288, 1296, 1402, 1449, 1458, 1459, 1460, 1470, 1471, 1477, 1671, 2247, 2257, 2273, 3027, 3027, 3027, 3050, 3090, 3106, 3108, 3110, 3112, 3114, 3115, 3122, 3820
Zero-point energy: 529.9 kJ/mol
Entropy at 298.15 K (vibrations below 60 cm^-1 counted as 60): 496.6 J/(mol K)
Rotational constants (GHz): 1.658, 0.645, 0.566

CSc1snc(Br)c1C(=O)CS(C)(=O)=O, C7H8BrNO3S3:

23
C7H8BrNO3S3
C 1.1234 2.7216 1.2393
S 0.2459 1.3510 2.0317
C -1.1570 1.2666 1.0026
S -2.1651 2.5962 0.6256
N -3.1970 1.7571 -0.3472
C -2.8018 0.5140 -0.3943
Br -3.8110 -0.7209 -1.3879
C -1.6464 0.1530 0.3514
C -0.9494 -1.1537 0.3936
O -0.6359 -1.6698 1.4441
C -0.4912 -1.7510 -0.9197
S 1.1285 -1.1128 -1.3461
C 2.1787 -1.7153 -0.0655
O 1.0687 0.3178 -1.2404
O 1.5081 -1.7275 -2.5806
H 2.0657 2.8108 1.7750
H 0.5736 3.6536 1.3316
H 1.3106 2.4739 0.1981
H -0.4140 -2.8332 -0.8459
H -1.1146 -1.4664 -1.7657
H 2.1694 -2.8012 -0.0782
H 3.1693 -1.3393 -0.3118
H 1.8414 -1.3243 0.8903

Frequencies (harmonic, cm-1): 28, 35, 46, 59, 83, 103, 135, 140, 161, 181, 201, 209, 244, 266, 287, 298, 350, 354, 384, 412, 454, 495, 532, 560, 591, 655, 701, 719, 752, 786, 816, 836, 922, 928, 980, 984, 991, 1002, 1055, 1117, 1184, 1218, 1245, 1354, 1359, 1366, 1380, 1392, 1444, 1459, 1461, 1477, 1489, 1522, 1738, 3054, 3062, 3085, 3152, 3160, 3163, 3168, 3181
Zero-point energy: 394.6 kJ/mol
Entropy at 298.15 K (vibrations below 60 cm^-1 counted as 60): 557.8 J/(mol K)
Rotational constants (GHz): 0.402, 0.309, 0.208

CC[C@H]1[C@H](/C=N\C(=N/O)[C@@H]2CNCN2)NC[C@@H]1NO, C11H22N6O2:

41
C11H22N6O2
C 1.5189 3.9312 0.3181
C 1.3732 2.8684 -0.7613
C 0.8169 1.5528 -0.2317
C 0.4491 0.5677 -1.3723
C -0.9860 0.7139 -1.7791
N -1.9434 -0.1159 -1.7161
C -1.8476 -1.4303 -1.2809
N -1.4424 -2.4164 -1.9885
O -0.8377 -1.9580 -3.1896
C -2.5227 -1.7418 0.0446
C -2.0075 -0.8387 1.1843
N -1.0775 -1.6754 1.9704
C -0.9519 -2.9235 1.2276
N -2.2439 -3.0792 0.5489
N 0.8089 -0.7276 -0.8354
C 2.0933 -0.5050 -0.1782
C 1.8271 0.7569 0.6376
N 1.3472 0.3354 1.9464
O 0.7254 1.4701 2.5827
H 0.5500 4.1671 0.7569
H 2.1627 3.5873 1.1260
H 1.9429 4.8477 -0.0899
H 0.7191 3.2434 -1.5536
H 2.3415 2.6740 -1.2336
H -0.0663 1.7626 0.3749
H 1.0516 0.8400 -2.2568
H -1.2398 1.7017 -2.1644
H -0.7075 -2.7803 -3.6664
H -3.5936 -1.5996 -0.1062
H -2.8308 -0.5011 1.8099
H -1.5003 0.0403 0.7934
H -1.5183 -1.8855 2.8547
H -0.1271 -2.8283 0.5157
H -0.7598 -3.7561 1.9006
H -2.1698 -3.7276 -0.2267
H 0.8469 -1.4361 -1.5574
H 2.9065 -0.3206 -0.8921
H 2.3666 -1.3499 0.4529
H 2.7368 1.3394 0.7886
H 0.5810 -0.3330 1.8371
H 1.2084 1.5300 3.4088

Frequencies (harmonic, cm-1): 41, 62, 73, 78, 92, 113, 118, 128, 144, 181, 196, 203, 221, 246, 262, 280, 286, 297, 322, 342, 376, 390, 404, 435, 445, 516, 544, 574, 595, 643, 693, 695, 752, 771, 787, 834, 858, 873, 887, 898, 908, 933, 935, 955, 964, 972, 982, 989, 1003, 1024, 1033, 1058, 1073, 1087, 1100, 1128, 1135, 1136, 1150, 1150, 1172, 1204, 1222, 1225, 1230, 1264, 1269, 1288, 1295, 1299, 1318, 1333, 1344, 1352, 1357, 1362, 1374, 1381, 1388, 1395, 1400, 1422, 1430, 1450, 1454, 1472, 1492, 1504, 1509, 1515, 1518, 1532, 1556, 1681, 1748, 2909, 2974, 3011, 3024, 3042, 3045, 3062, 3063, 3066, 3082, 3091, 3095, 3109, 3117, 3122, 3125, 3375, 3520, 3531, 3544, 3840, 3844
Zero-point energy: 937.3 kJ/mol
Entropy at 298.15 K (vibrations below 60 cm^-1 counted as 60): 582.4 J/(mol K)
Rotational constants (GHz): 0.564, 0.310, 0.249